Electron affinities of radicals (computed, isolated molecules, 298.15 K, machine-learned potential, ±0.5 kcal/mol)

{"radical": "C1=N[N]c2ncccc21", "anion": "c1cnc2[n-]ncc2c1", "electron_affinity_kcal_per_mol": 71.9}
{"radical": "C1=N[N]c2nccnc21", "anion": "c1cnc2[n-]ncc2n1", "electron_affinity_kcal_per_mol": 79.4}
{"radical": "C1=Nc2cccnc2[N]1", "anion": "c1cnc2[n-]cnc2c1", "electron_affinity_kcal_per_mol": 79.7}
{"radical": "c1cnc2c(c1)N=N[N]2", "anion": "c1cnc2[n-]nnc2c1", "electron_affinity_kcal_per_mol": 88.7}